**Conformers, calculated (gas phase, atoms numbered as in the SMILES, hydrogens last, ±0.4 kJ/mol)**

O=C(O)[C@H]1CCC[C@@H](Cl)C1:

conformer: shape | energy above the lowest (kJ/mol)
- 1: O1-C2-O3-H11 -1°; O1-C2-C4-C5 -13°; C2 on C4 equatorial; Cl9 on C8 equatorial | 0.0
- 2: O1-C2-O3-H11 1°; O1-C2-C4-C5 -109°; C2 on C4 equatorial; Cl9 on C8 equatorial | 0.3
- 3: O1-C2-O3-H11 2°; O1-C2-C4-C5 180°; C2 on C4 axial; Cl9 on C8 axial | 10.5
- 4: O1-C2-O3-H11 179°; O1-C2-C4-C5 -19°; C2 on C4 equatorial; Cl9 on C8 equatorial | 22.2
- 5: O1-C2-O3-H11 -179°; O1-C2-C4-C5 -103°; C2 on C4 equatorial; Cl9 on C8 equatorial | 22.5

NC/C=N\C(=O)Cc1ccncc1:

- 1: H14-N1-C2-C3 -165°; N1-C2-C3-N4 -131°; C3-N4-C5-O6 -78°; N4-C5-C7-C8 -67°; C5-C7-C8-C9 -81° | 0.0
- 2: H14-N1-C2-C3 -57°; N1-C2-C3-N4 89°; C3-N4-C5-O6 -68°; N4-C5-C7-C8 -76°; C5-C7-C8-C9 94° | 5.3

CC(C)c1nc(O)cs1:

- 1: C1-C2-C4-N5 -61°; N5-C6-O7-H17 0° | 0.0
- 2: C1-C2-C4-N5 117°; N5-C6-O7-H17 0° | 2.1
- 3: C1-C2-C4-N5 -61°; N5-C6-O7-H17 -179° | 12.7
- 4: C1-C2-C4-N5 -119°; N5-C6-O7-H17 -180° | 15.1

CCc1cccnc1B(O)O:

- 1: C1-C2-C3-C4 95°; N7-C8-B9-O10 1°; C8-B9-O10-H20 0°; C8-B9-O11-H21 -180°; hydrogen bond O10-H···N7 2.10 Å | 0.0
- 2: C1-C2-C3-C4 103°; N7-C8-B9-O10 -35°; C8-B9-O10-H20 177°; C8-B9-O11-H21 -179° | 43.9

C=CC[C@H](C=O)CS:

- 1: C1-C2-C3-C4 -116°; C2-C3-C4-C5 -170°; C3-C4-C5-O6 -134°; C3-C4-C7-S8 57°; C4-C7-S8-H18 71° | 0.0
- 2: C1-C2-C3-C4 -118°; C2-C3-C4-C5 -169°; C3-C4-C5-O6 -115°; C3-C4-C7-S8 -169°; C4-C7-S8-H18 -71° | 0.7
- 3: C1-C2-C3-C4 121°; C2-C3-C4-C5 67°; C3-C4-C5-O6 -117°; C3-C4-C7-S8 -167°; C4-C7-S8-H18 -71° | 2.9
- 4: C1-C2-C3-C4 120°; C2-C3-C4-C5 72°; C3-C4-C5-O6 2°; C3-C4-C7-S8 -65°; C4-C7-S8-H18 75° | 4.3
- 5: C1-C2-C3-C4 120°; C2-C3-C4-C5 -69°; C3-C4-C5-O6 -138°; C3-C4-C7-S8 57°; C4-C7-S8-H18 73° | 4.6

CSc1cccc(OCc2ccccc2)c1:

- 1: C1-S2-C3-C4 -180°; C6-C7-O8-C9 1°; C7-O8-C9-C10 -73°; O8-C9-C10-C11 -22° | 0.0
- 2: C1-S2-C3-C4 -127°; C6-C7-O8-C9 -179°; C7-O8-C9-C10 -69°; O8-C9-C10-C11 -29° | 0.8
- 3: C1-S2-C3-C4 -125°; C6-C7-O8-C9 -176°; C7-O8-C9-C10 -71°; O8-C9-C10-C11 -30° | 0.9
- 4: C1-S2-C3-C4 -125°; C6-C7-O8-C9 -179°; C7-O8-C9-C10 -69°; O8-C9-C10-C11 -34° | 1.0
- 5: C1-S2-C3-C4 56°; C6-C7-O8-C9 179°; C7-O8-C9-C10 73°; O8-C9-C10-C11 28° | 4.3